Bond dissociation enthalpies (computed, gas phase, 298.15 K, ±2 kJ/mol)

CN(C=O)CC(F)F

| bond | radicals formed | bond dissociation enthalpy (kJ/mol) |
| --- | --- | --- |
| C-N | [CH3] + O=C[N]CC(F)F | 399.2 |
| C-N | C[N]CC(F)F + [CH]=O | 393.1 |
| C-N | C[N]C=O + [CH2]C(F)F | 396.8 |
| C-C | [CH2]N(C)C=O + F[CH]F | 367.9 |
| C-F | CN(C=O)C[CH]F + [F] | 508.1 |
| C-H | [CH2]N(C=O)CC(F)F + [H] | 395.7 |
| C-H | CN([C]=O)CC(F)F + [H] | 398.5 |
| C-H | CN([CH]C(F)F)C=O + [H] | 396.2 |
| C-H | CN(C=O)C[C](F)F + [H] | 431.4 |

CC1NC2CCCC2(C)CCO1

| bond | radicals formed | bond dissociation enthalpy (kJ/mol) |
| --- | --- | --- |
| C-C | [CH3] + CC12CCCC1N[CH]OCC2 | 362.0 |
| C-C | CC1NC2CCC[C]2CCO1 + [CH3] | 349.3 |
| C-H | [CH2]C1NC2CCCC2(C)CCO1 + [H] | 430.7 |
| C-H | C[C]1NC2CCCC2(C)CCO1 + [H] | 388.0 |
| N-H | CC1[N]C2CCCC2(C)CCO1 + [H] | 392.4 |
| C-H | CC1N[C]2CCCC2(C)CCO1 + [H] | 385.6 |
| C-H | CC1NC2[CH]CCC2(C)CCO1 + [H] | 407.6 |
| C-H | CC1NC2C[CH]CC2(C)CCO1 + [H] | 401.9 |
| C-H | CC1NC2CC[CH]C2(C)CCO1 + [H] | 409.7 |
| C-H | [CH2]C12CCCC1NC(C)OCC2 + [H] | 422.4 |
| C-H | CC1NC2CCCC2(C)[CH]CO1 + [H] | 408.0 |
| C-H | CC1NC2CCCC2(C)C[CH]O1 + [H] | 388.6 |

O=S(=O)(Nc1cccc(N=Nc2nn[nH]n2)c1)c1ccnnc1

| bond | radicals formed | bond dissociation enthalpy (kJ/mol) |
| --- | --- | --- |
| N-S | O=[S](=O)c1ccnnc1 + [NH]c1cccc(N=Nc2nn[nH]n2)c1 | 265.0 |
| C-N | [NH]S(=O)(=O)c1ccnnc1 + [c]1cccc(N=Nc2nn[nH]n2)c1 | 438.0 |
| C-N | O=S(=O)(Nc1c[c]ccc1)c1ccnnc1 + [N]=Nc1nn[nH]n1 | 305.8 |
| C-N | [N]=Nc1cccc(NS(=O)(=O)c2ccnnc2)c1 + [c]1nn[nH]n1 | 317.6 |
| C-S | O=[S](=O)Nc1cccc(N=Nc2nn[nH]n2)c1 + [c]1ccnnc1 | 338.0 |
| N-H | O=S(=O)([N]c1cccc(N=Nc2nn[nH]n2)c1)c1ccnnc1 + [H] | 396.9 |
| C-H | O=S(=O)(Nc1[c]ccc(N=Nc2nn[nH]n2)c1)c1ccnnc1 + [H] | 475.8 |
| C-H | O=S(=O)(Nc1c[c]cc(N=Nc2nn[nH]n2)c1)c1ccnnc1 + [H] | 476.2 |
| C-H | O=S(=O)(Nc1cc[c]c(N=Nc2nn[nH]n2)c1)c1ccnnc1 + [H] | 485.4 |
| N-H | O=S(=O)(Nc1cccc(N=NC2=N[N]N=N2)c1)c1ccnnc1 + [H] | 434.0 |
| C-H | O=S(=O)(Nc1[c]c(N=Nc2nn[nH]n2)ccc1)c1ccnnc1 + [H] | 476.7 |
| C-H | O=S(=O)(Nc1cccc(N=Nc2nn[nH]n2)c1)c1[c]cnnc1 + [H] | 473.5 |
| C-H | O=S(=O)(Nc1cccc(N=Nc2nn[nH]n2)c1)c1c[c]nnc1 + [H] | 458.0 |
| C-H | O=S(=O)(Nc1cccc(N=Nc2nn[nH]n2)c1)c1[c]nncc1 + [H] | 459.2 |